Computed vibrations of C=C(C)c1ccc(C(C)(C)C)o1, C11H16O (gas phase, harmonic)

Frequencies (harmonic, cm-1): 40, 63, 116, 119, 182, 191, 225, 227, 271, 287, 290, 335, 337, 378, 421, 444, 492, 533, 574, 632, 642, 702, 759, 803, 840, 854, 904, 928, 949, 959, 967, 971, 985, 1020, 1039, 1054, 1054, 1072, 1166, 1171, 1234, 1247, 1264, 1322, 1351, 1392, 1398, 1404, 1419, 1428, 1443, 1484, 1489, 1494, 1496, 1504, 1508, 1509, 1524, 1581, 1630, 1689, 3031, 3032, 3036, 3038, 3101, 3108, 3110, 3114, 3115, 3122, 3125, 3137, 3158, 3252, 3256, 3270
Zero-point energy: 638.9 kJ/mol
Entropy at 298.15 K (vibrations below 60 cm^-1 counted as 60): 462.4 J/(mol K)
Rotational constants (GHz): 2.019, 0.548, 0.477